Calculated geometry and vibrations of CC#C/C(Cc1ccc([N+](=O)[O-])cc1)=N\O, C11H10N2O3 (isolated molecules, Å, at the energy minimum):

26
C11H10N2O3
C 0.645 -0.706 0.826
H 1.691 -1.933 -0.579
N 0.290 2.743 3.248
C 0.734 -1.926 -0.055
O 1.016 3.692 2.992
C -0.379 -1.943 -1.069
H -1.133 0.514 3.463
H -0.381 2.055 -3.287
N -1.245 -2.885 -0.959
C -0.403 0.001 -2.844
O -2.237 -2.789 -1.932
O -0.529 2.717 4.155
H -1.299 1.061 -4.423
H -2.795 -3.543 -1.728
H 0.657 -2.835 0.539
C 1.460 0.402 0.599
H -0.936 -1.516 2.029
C -0.405 1.097 -3.804
H 0.466 1.038 -4.454
C -0.417 0.463 2.659
H 1.972 2.405 1.228
C 0.411 1.547 2.406
C 1.350 1.540 1.388
C -0.294 -0.662 1.857
H 2.186 0.375 -0.202
C -0.423 -0.911 -2.053

Frequencies (harmonic, cm-1): 13, 15, 23, 41, 54, 73, 118, 160, 194, 253, 273, 286, 306, 344, 364, 403, 417, 431, 459, 498, 529, 606, 630, 641, 666, 683, 726, 780, 822, 850, 872, 885, 935, 984, 997, 1014, 1036, 1049, 1053, 1056, 1120, 1134, 1184, 1197, 1229, 1310, 1324, 1338, 1351, 1387, 1398, 1418, 1449, 1480, 1488, 1489, 1535, 1585, 1650, 1656, 1667, 2299, 3051, 3060, 3121, 3126, 3132, 3187, 3190, 3234, 3235, 3835
Zero-point energy: 511 kJ/mol
Entropy at 298.15 K (vibrations below 60 cm^-1 counted as 60): 530.5 J/(mol K)
Rotational constants (GHz): 0.902, 0.262, 0.230